Reaction enthalpies from bond strengths (computed, gas phase, 298.15 K, bond dissociation enthalpies in kJ/mol, from a machine-learned potential, ±2 kJ/mol)

N#CCCc1cccc(C(=O)O)c1 + S (hydrogen sulfide) → O=C(O)S + N#CCCc1ccccc1: ΔH 30.1 kJ/mol
  broken: C-C in N#CCCc1cccc(C(=O)O)c1 448.0, S-H in S (hydrogen sulfide) 380.5
  formed: C-S in O=C(O)S 326.6, C-H in N#CCCc1ccccc1 471.8

N#CCCc1cccc(Cl)c1 + F (hydrogen fluoride) → N#CCCc1cccc(F)c1 + Cl (hydrogen chloride): ΔH 15.5 kJ/mol
  broken: C-Cl in N#CCCc1cccc(Cl)c1 405.4, F-H in F (hydrogen fluoride) 570.3
  formed: C-F in N#CCCc1cccc(F)c1 529.1, Cl-H in Cl (hydrogen chloride) 431.1

N#CCCc1cccc([N+](=O)[O-])c1 + Br (hydrogen bromide) → O=[N+]([O-])c1cccc(Br)c1 + CCC#N: ΔH 31.0 kJ/mol
  broken: C-C in N#CCCc1cccc([N+](=O)[O-])c1 437.2, Br-H in Br (hydrogen bromide) 364.7
  formed: C-Br in O=[N+]([O-])c1cccc(Br)c1 340.5, C-H in CCC#N 430.4